**Conformers of O=C[C@H](CC(F)F)C(F)(F)F (calculated, gas phase, atoms numbered as in the SMILES, hydrogens last, ±0.004 eV)**

conformer	shape	relative energy (eV)
1	O1-C2-C3-C4 -6°; C2-C3-C4-C5 70°; C3-C4-C5-F6 173°; C2-C3-C8-F9 -176°	0.000
2	O1-C2-C3-C4 -12°; C2-C3-C4-C5 155°; C3-C4-C5-F6 -57°; C2-C3-C8-F9 -179°	0.043
3	O1-C2-C3-C4 -138°; C2-C3-C4-C5 69°; C3-C4-C5-F6 -60°; C2-C3-C8-F9 -58°	0.092
4	O1-C2-C3-C4 -65°; C2-C3-C4-C5 -68°; C3-C4-C5-F6 171°; C2-C3-C8-F9 -61°	0.107
5	O1-C2-C3-C4 137°; C2-C3-C4-C5 -66°; C3-C4-C5-F6 175°; C2-C3-C8-F9 177°	0.149